**Bond strengths (computed, isolated molecules, 298.15 K, from a machine-learned potential, ±2 kJ/mol)**

CN(C)c1nccc(S(C)(=O)=O)n1:

bond  radicals formed                      bond dissociation enthalpy (kJ/mol)
C-N   [CH3] + C[N]c1nccc(S(C)(=O)=O)n1     352
C-N   C[N]C + CS(=O)(=O)c1ccn[c]n1         440
C-S   CN(C)c1n[c]ccn1 + C[S](=O)=O         311
C-S   CN(C)c1nccc([S](=O)=O)n1 + [CH3]     303
C-H   [CH2]N(C)c1nccc(S(C)(=O)=O)n1 + [H]  383
C-H   CN(C)c1n[c]cc(S(C)(=O)=O)n1 + [H]    444
C-H   CN(C)c1nc[c]c(S(C)(=O)=O)n1 + [H]    495
C-H   [CH2]S(=O)(=O)c1ccnc(N(C)C)n1 + [H]  438

COC(=O)c1nc2ccc(N)cc2[nH]1:

bond  radicals formed                       bond dissociation enthalpy (kJ/mol)
C-O   [CH3] + Nc1ccc2nc(C([O])=O)[nH]c2c1   376
C-O   C[O] + Nc1ccc2nc([C]=O)[nH]c2c1       424
C-C   CO[C]=O + Nc1ccc2n[c][nH]c2c1         464
C-N   COC(=O)c1nc2cc[c]cc2[nH]1 + [NH2]     435
C-H   [CH2]OC(=O)c1nc2ccc(N)cc2[nH]1 + [H]  415
C-H   COC(=O)c1nc2[c]cc(N)cc2[nH]1 + [H]    480
C-H   COC(=O)c1nc2c[c]c(N)cc2[nH]1 + [H]    475
N-H   COC(=O)c1nc2ccc([NH])cc2[nH]1 + [H]   373
C-H   COC(=O)c1nc2ccc(N)[c]c2[nH]1 + [H]    479
N-H   COC(=O)C1=Nc2ccc(N)cc2[N]1 + [H]      402

CN(CO)C(=O)CF:

bond  radicals formed          bond dissociation enthalpy (kJ/mol)
C-N   [CH3] + O=C(CF)[N]CO     381
C-N   C[N]C(=O)CF + [CH2]O     387
C-O   [CH2]N(C)C(=O)CF + [OH]  387
C-N   C[N]CO + O=[C]CF         388
C-C   CN([C]=O)CO + [CH2]F     357
C-F   [CH2]C(=O)N(C)CO + [F]   442
C-H   [CH2]N(CO)C(=O)CF + [H]  396
C-H   CN([CH]O)C(=O)CF + [H]   404
O-H   CN(C[O])C(=O)CF + [H]    451
C-H   CN(CO)C(=O)[CH]F + [H]   396

C=CCC(C=C)CC(S)C=C:

bond  radicals formed               bond dissociation enthalpy (kJ/mol)
C-C   [CH]=C + [CH2]C(C=C)CC(S)C=C  423
C-C   [CH2]C=C + C=C[CH]CC(S)C=C    255
C-C   C=CC[CH]CC(S)C=C + [CH]=C     419
C-C   C=C[CH]CC=C + [CH2]C(S)C=C    316
C-C   [CH2]C(C=C)CC=C + C=C[CH]S    307
C-S   C=C[CH]CC(C=C)CC=C + [SH]     256
C-C   C=CCC(C=C)C[CH]S + [CH]=C     399
C-H   [CH]=CCC(C=C)CC(S)C=C + [H]   467
C-H   C=[C]CC(C=C)CC(S)C=C + [H]    451
C-H   C=C[CH]C(C=C)CC(S)C=C + [H]   360
C-H   C=CC[C](C=C)CC(S)C=C + [H]    353
C-H   C=[C]C(CC=C)CC(S)C=C + [H]    452
C-H   [CH]=CC(CC=C)CC(S)C=C + [H]   465
C-H   C=CCC([CH]C(S)C=C)C=C + [H]   417
C-H   C=CCC(C=C)C[C](S)C=C + [H]    343
S-H   C=CCC(C=C)CC([S])C=C + [H]    367
C-H   C=[C]C(S)CC(C=C)CC=C + [H]    458
C-H   [CH]=CC(S)CC(C=C)CC=C + [H]   467

CCC=CNC(C)=O:

bond  radicals formed          bond dissociation enthalpy (kJ/mol)
C-C   [CH3] + [CH2]C=CNC(C)=O  303
C-C   [CH2]C + [CH]=CNC(C)=O   423
C-N   [CH]=CCC + CC([NH])=O    461
C-N   CCC=C[NH] + C[C]=O       339
C-C   CCC=CN[C]=O + [CH3]      372
C-H   [CH2]CC=CNC(C)=O + [H]   425
C-H   C[CH]C=CNC(C)=O + [H]    346
C-H   CC[C]=CNC(C)=O + [H]     457
C-H   CCC=[C]NC(C)=O + [H]     460
N-H   CCC=C[N]C(C)=O + [H]     389
C-H   [CH2]C(=O)NC=CCC + [H]   410

NNc1cc(F)ccc1[N+](=O)[O-]:

bond  radicals formed                      bond dissociation enthalpy (kJ/mol)
N-N   [NH2] + [NH]c1cc(F)ccc1[N+](=O)[O-]  255
C-N   [NH]N + O=[N+]([O-])c1[c]cc(F)cc1    374
C-F   NNc1c[c]ccc1[N+](=O)[O-] + [F]       531
N-H   [NH]Nc1cc(F)ccc1[N+](=O)[O-] + [H]   337
N-H   N[N]c1cc(F)ccc1[N+](=O)[O-] + [H]    349
C-H   NNc1[c]c(F)ccc1[N+](=O)[O-] + [H]    487
C-H   NNc1cc(F)[c]cc1[N+](=O)[O-] + [H]    489
C-H   NNc1cc(F)c[c]c1[N+](=O)[O-] + [H]    481
C-N   NNc1[c]ccc(F)c1 + O=[N+][O-]         318

CN(C(=O)C1COSC1Cl)C(N)(NO)c1nnsn1:

bond  radicals formed                              bond dissociation enthalpy (kJ/mol)
C-N   [CH3] + NC([N]C(=O)C1COSC1Cl)(NO)c1nnsn1     375
C-N   C[N]C(N)(NO)c1nnsn1 + O=[C]C1COSC1Cl         375
C-C   CN([C]=O)C(N)(NO)c1nnsn1 + ClC1[CH]COS1      352
C-Cl  CN(C(=O)C1[CH]SOC1)C(N)(NO)c1nnsn1 + [Cl]    304
C-N   C[N]C(=O)C1COSC1Cl + N[C](NO)c1nnsn1         274
C-N   CN([C](NO)c1nnsn1)C(=O)C1COSC1Cl + [NH2]     301
C-N   CN([C](N)c1nnsn1)C(=O)C1COSC1Cl + [NH]O      199
N-O   CN(C(=O)C1COSC1Cl)C([NH])(N)c1nnsn1 + [OH]   267
C-C   CN([C](N)NO)C(=O)C1COSC1Cl + [c]1nnsn1       409
C-H   [CH2]N(C(=O)C1COSC1Cl)C(N)(NO)c1nnsn1 + [H]  398
C-H   CN(C(=O)[C]1COSC1Cl)C(N)(NO)c1nnsn1 + [H]    397
C-H   CN(C(=O)C1[CH]OSC1Cl)C(N)(NO)c1nnsn1 + [H]   406
C-H   CN(C(=O)C1COS[C]1Cl)C(N)(NO)c1nnsn1 + [H]    382
N-H   CN(C(=O)C1COSC1Cl)C([NH])(NO)c1nnsn1 + [H]   443
N-H   CN(C(=O)C1COSC1Cl)C(N)([N]O)c1nnsn1 + [H]    360
O-H   CN(C(=O)C1COSC1Cl)C(N)(N[O])c1nnsn1 + [H]    328

CNS(=O)(=O)c1cccc(SC)c1:

bond  radicals formed                    bond dissociation enthalpy (kJ/mol)
C-N   [CH3] + CSc1cccc(S([NH])(=O)=O)c1  371
N-S   C[NH] + CSc1cccc([S](=O)=O)c1      311
C-S   CN[S](=O)=O + CSc1c[c]ccc1         357
C-S   CNS(=O)(=O)c1c[c]ccc1 + C[S]       365
C-S   CNS(=O)(=O)c1cccc([S])c1 + [CH3]   289
C-H   [CH2]NS(=O)(=O)c1cccc(SC)c1 + [H]  401
N-H   C[N]S(=O)(=O)c1cccc(SC)c1 + [H]    431
C-H   CNS(=O)(=O)c1[c]ccc(SC)c1 + [H]    481
C-H   CNS(=O)(=O)c1c[c]cc(SC)c1 + [H]    473
C-H   CNS(=O)(=O)c1cc[c]c(SC)c1 + [H]    475
C-H   [CH2]Sc1cccc(S(=O)(=O)NC)c1 + [H]  396
C-H   CNS(=O)(=O)c1[c]c(SC)ccc1 + [H]    476